Computed geometry (gas phase, Å, at the energy minimum)

40
C14H24O2
H -3.36 -2.18 -0.40
C 2.51 0.50 -0.66
H 0.64 1.01 0.23
C -1.23 -2.32 -0.77
H 0.68 3.18 -0.55
C 3.25 1.82 -0.70
C 0.47 1.48 -1.84
H 0.03 3.58 -2.12
H -2.75 -3.82 -0.51
H 2.45 4.32 -1.64
H -0.94 -1.72 3.73
C 0.78 2.96 -1.62
H 2.79 -0.04 0.25
C -2.03 -1.49 1.85
H -0.61 1.33 -1.89
H 2.10 3.57 -3.20
H 0.42 0.19 2.78
C -0.68 -1.10 1.26
H -2.23 -0.50 3.88
H 0.04 -1.90 1.49
H -1.44 -0.17 -0.52
O 0.52 -0.73 -0.86
C 2.15 3.39 -2.13
H 4.31 1.65 -0.52
H -1.74 -3.61 1.76
H 2.85 -0.10 -1.50
H -1.37 -2.25 -1.85
C 1.00 0.60 -0.72
H -1.08 0.89 2.11
H -3.45 -3.15 1.83
H 0.88 1.13 -2.79
C -0.57 -0.04 2.38
H -0.43 -3.03 -0.59
C -0.74 -0.97 -0.24
H -2.77 -0.76 1.49
C -2.53 -2.83 -0.11
O 3.16 2.41 -1.99
C -1.51 -0.96 3.20
H 2.89 2.51 0.07
C -2.47 -2.87 1.43

Structure: C1COCC[C@H](O[C@H]2CCC[C@H]3CC[C@@H]32)C1

32
C10H18O3S
H -1.59 -2.23 -2.62
H -3.74 -0.82 -2.77
C 3.40 -0.91 2.25
O 1.77 0.49 3.65
H -1.58 1.79 0.58
H 3.08 1.83 2.77
O 0.65 0.53 0.19
C -2.71 -0.44 -2.83
H 0.76 -0.92 1.66
S 2.96 -0.63 4.00
H -0.11 -0.01 -2.39
C 2.22 1.21 2.51
H -1.08 -0.55 0.45
C -1.45 1.37 -0.42
O -2.68 0.92 -2.46
C 2.61 0.16 1.48
C -1.79 -1.34 -2.01
H 3.13 -1.91 1.94
H 0.28 -1.45 -1.45
H -0.89 2.09 -1.02
H -3.38 0.38 -0.59
C -2.81 1.18 -1.08
H -3.39 2.09 -0.98
H 3.22 0.59 0.69
C -0.62 0.11 -0.30
H -2.30 -1.70 -1.12
H 1.67 -1.27 0.18
C -0.48 -0.68 -1.60
H -2.41 -0.45 -3.88
H 4.48 -0.77 2.14
H 1.40 1.83 2.17
C 1.37 -0.47 0.86

Structure: C1COCC[C@H](OC[C@H]2COSC2)C1

29
C10H18O
C -0.55 -0.11 -1.50
C 0.34 -0.36 0.99
H 1.35 -0.20 1.36
C 0.47 -0.72 -0.53
H -0.73 0.80 2.44
C -0.18 -1.65 1.64
H -0.03 3.35 -1.71
C 0.26 2.17 1.16
H -1.26 -1.73 1.48
H -0.62 -2.55 -0.92
C -0.48 0.86 1.37
H -0.39 3.02 1.40
H 1.59 -2.76 1.16
H -0.63 -0.80 -2.34
H -1.44 0.87 0.85
C -0.19 1.25 -2.10
H 0.00 -1.66 2.72
H -0.89 1.47 -2.92
O 0.78 2.31 -0.15
C 0.54 -2.74 0.87
H -1.21 2.53 -0.69
H 0.81 1.20 -2.54
H -1.54 -0.08 -1.05
H 0.13 -3.74 1.04
H 1.13 2.21 1.81
H 1.10 -2.70 -1.26
H 1.46 -0.40 -0.86
C 0.38 -2.26 -0.57
C -0.22 2.43 -1.15

Structure: C1COCC[C@H]2CCC[C@H]2C1

29
C10H18O
H 0.57 -1.01 1.13
H -2.27 1.90 0.79
H 0.42 0.32 3.00
H -2.43 -0.35 -0.93
H -0.00 2.80 1.28
C -0.76 0.43 0.17
H -0.92 -0.83 -3.10
H -0.10 -2.29 -0.55
H 2.71 0.07 0.49
O 0.76 -0.21 -2.21
C 0.59 0.04 0.84
C 0.67 0.92 2.12
H -0.54 1.09 -0.66
C -0.17 -1.25 -2.43
H 1.83 1.34 -0.33
C -0.84 -1.78 -1.17
H -1.54 -2.56 -1.49
C 1.84 -0.53 -1.35
H 0.32 -2.08 -2.96
H -0.69 2.47 2.88
C 1.79 0.28 -0.07
H 1.84 -1.60 -1.12
H 1.68 1.31 2.27
H 2.76 -0.31 -1.88
H -2.03 -1.26 0.52
C -0.38 2.01 1.94
C -1.50 1.26 1.23
H -2.00 0.59 1.94
C -1.59 -0.74 -0.34

Structure: C1COCC[C@H]2CCC[C@@H]2C1